Computed bonds broken and formed (gas phase, 298.15 K, bond dissociation enthalpies in kJ/mol, ±2 kJ/mol)

COCNC(=O)c1ccccc1 + Br -> Brc1ccccc1 + COCNC=O: ΔH 56.6 kJ/mol
  broken: C-C in COCNC(=O)c1ccccc1 421.8, Br-H in Br 364.7
  formed: C-Br in Brc1ccccc1 343.3, C-H in COCNC=O 386.6